Computed positions (Å), relaxed molecules. Atoms in no particular order

atom,x (Å),y (Å),z (Å)
C1,-0.48,1.13,2.57
C2,0.30,1.61,0.37
C3,0.12,-1.02,-1.24
N4,-0.86,1.29,1.17
H5,1.10,0.90,0.61
O6,0.42,2.29,-1.92
H7,1.40,-0.76,-2.94
C8,-0.14,-1.79,-0.11
H9,-2.75,2.07,1.62
H10,2.80,-2.72,-2.42
H11,-0.03,2.04,2.99
H12,-0.89,0.30,-2.63
H13,-1.50,3.31,1.38
H14,-1.66,0.15,-1.03
C15,-1.87,2.33,1.04
H16,2.32,-4.10,-0.42
C17,1.71,-3.23,-0.64
H18,0.68,2.63,0.54
C19,1.98,-2.47,-1.77
C20,1.19,-1.36,-2.07
H21,0.43,-3.49,1.06
C22,0.65,-2.89,0.19
H23,-2.16,2.43,-0.01
H24,-1.36,0.88,3.16
H25,0.23,0.31,2.66
C26,0.02,1.46,-1.12
C27,-0.71,0.21,-1.56
H28,-0.96,-1.51,0.54

Bonds of each atom but hydrogen, with their lengths:
C1: N4 1.46, H11 1.10, H24 1.09, H25 1.09
C2: N4 1.44, H5 1.10, H18 1.10, C26 1.52
C3: C8 1.39, C20 1.40, C27 1.52
N4: C1 1.46, C2 1.44, C15 1.46
O6: C26 1.22
C8: C3 1.39, C22 1.39, H28 1.08
C15: N4 1.46, H9 1.09, H13 1.10, H23 1.09
C17: H16 1.09, C19 1.39, C22 1.39
C19: H10 1.08, C17 1.39, C20 1.40
C20: C3 1.40, H7 1.08, C19 1.40
C22: C8 1.39, C17 1.39, H21 1.08
C26: C2 1.52, O6 1.22, C27 1.51
C27: C3 1.52, H12 1.09, H14 1.09, C26 1.51

Double bond: O6=C26
Aromatic bonds: C3:C8, C3:C20, C8:C22, C17:C19, C17:C22, C19:C20

SMILES: CN(C)CC(=O)Cc1ccccc1

Atoms in the order of the SMILES: C1, N4, C15, C2, C26, O6, C27, C3, C20, C19, C17, C22, C8

---

atom,x (Å),y (Å),z (Å)
Br1,-0.82,1.57,-1.88
C2,-0.04,0.79,1.25
H3,-0.52,-2.22,-1.57
H4,-0.19,1.80,0.87
H5,-0.48,-1.24,0.70
H6,-1.80,-0.11,0.42
H7,2.95,1.26,2.21
C8,-0.72,-0.23,0.35
C9,-0.91,-1.27,-1.93
H10,-0.47,0.77,2.25
C11,-0.31,-0.16,-1.11
H12,0.77,-0.20,-1.21
C13,1.44,0.55,1.39
H14,-0.68,-1.15,-2.99
F15,-2.29,-1.30,-1.79
O16,2.05,-0.36,0.89
O17,2.02,1.49,2.16

Bonds of each atom but hydrogen, with their lengths:
Br1: C11 1.96
C2: H4 1.09, C8 1.52, H10 1.09, C13 1.51
C8: C2 1.52, H5 1.10, H6 1.09, C11 1.52
C9: H3 1.09, C11 1.50, H14 1.09, F15 1.39
C11: Br1 1.96, C8 1.52, C9 1.50, H12 1.09
C13: C2 1.51, O16 1.20, O17 1.35
F15: C9 1.39
O16: C13 1.20
O17: H7 0.96, C13 1.35

Double bond: C13=O16

SMILES: O=C(O)CC[C@H](Br)CF

Atoms in the order of the SMILES: O16, C13, O17, C2, C8, C11, Br1, C9, F15